# Acidities of CC(CCS)C1CC1 (computed, isolated molecules, 298.15 K, from a machine-learned potential, ±0.5 kcal/mol)

{"ion_formed": "CC(CC[S-])C1CC1", "atom": "S", "deprotonation_enthalpy_kcal_per_mol": 351.8}